## Bond dissociation enthalpies (computed, isolated molecules, 298.15 K, machine-learned potential, ±0.02 eV)

### C=CC(C=O)P(C)C

{"bond": "C-P", "radicals_formed": "C=C[CH]C=O + C[P]C", "bond_dissociation_enthalpy_ev": 2.339}
{"bond": "C-C", "radicals_formed": "C=C[CH]P(C)C + formyl radical, [CH]=O", "bond_dissociation_enthalpy_ev": 2.942}
{"bond": "C-P", "radicals_formed": "C=CC(C=O)[P]C + methyl radical, [CH3]", "bond_dissociation_enthalpy_ev": 3.224}
{"bond": "C-H", "radicals_formed": "C=C[C](C=O)P(C)C + hydrogen atom, [H]", "bond_dissociation_enthalpy_ev": 3.517}
{"bond": "C-C", "radicals_formed": "vinyl radical, [CH]=C + CP(C)[CH]C=O", "bond_dissociation_enthalpy_ev": 3.799}
{"bond": "C-H", "radicals_formed": "C=CC([C]=O)P(C)C + hydrogen atom, [H]", "bond_dissociation_enthalpy_ev": 3.893}
{"bond": "C-H", "radicals_formed": "[CH2]P(C)C(C=C)C=O + hydrogen atom, [H]", "bond_dissociation_enthalpy_ev": 4.264}
{"bond": "C-H", "radicals_formed": "C=[C]C(C=O)P(C)C + hydrogen atom, [H]", "bond_dissociation_enthalpy_ev": 4.725}
{"bond": "C-H", "radicals_formed": "[CH]=CC(C=O)P(C)C + hydrogen atom, [H]", "bond_dissociation_enthalpy_ev": 4.809}

### c1cc2sccc2cn1

{"bond": "C-H", "radicals_formed": "[c]1nccc2sccc12 + hydrogen atom, [H]", "bond_dissociation_enthalpy_ev": 4.608}
{"bond": "C-H", "radicals_formed": "[c]1cc2sccc2cn1 + hydrogen atom, [H]", "bond_dissociation_enthalpy_ev": 4.696}
{"bond": "C-H", "radicals_formed": "[c]1cncc2ccsc12 + hydrogen atom, [H]", "bond_dissociation_enthalpy_ev": 4.938}
{"bond": "C-H", "radicals_formed": "[c]1csc2ccncc12 + hydrogen atom, [H]", "bond_dissociation_enthalpy_ev": 5.035}
{"bond": "C-H", "radicals_formed": "[c]1cc2cnccc2s1 + hydrogen atom, [H]", "bond_dissociation_enthalpy_ev": 5.085}

### CC(C)C1CCN(N)C1

{"bond": "N-N", "radicals_formed": "CC(C)C1CC[N]C1 + amino radical, [NH2]", "bond_dissociation_enthalpy_ev": 2.626}
{"bond": "N-H", "radicals_formed": "CC(C)C1CCN([NH])C1 + hydrogen atom, [H]", "bond_dissociation_enthalpy_ev": 3.472}
{"bond": "C-C", "radicals_formed": "isopropyl radical, C[CH]C + NN1C[CH]CC1", "bond_dissociation_enthalpy_ev": 3.714}
{"bond": "C-C", "radicals_formed": "methyl radical, [CH3] + C[CH]C1CCN(N)C1", "bond_dissociation_enthalpy_ev": 3.855}
{"bond": "C-H", "radicals_formed": "CC(C)C1C[CH]N(N)C1 + hydrogen atom, [H]", "bond_dissociation_enthalpy_ev": 3.969}
{"bond": "C-H", "radicals_formed": "CC(C)C1[CH]N(N)CC1 + hydrogen atom, [H]", "bond_dissociation_enthalpy_ev": 3.991}
{"bond": "C-H", "radicals_formed": "CC(C)[C]1CCN(N)C1 + hydrogen atom, [H]", "bond_dissociation_enthalpy_ev": 4.180}
{"bond": "C-H", "radicals_formed": "C[C](C)C1CCN(N)C1 + hydrogen atom, [H]", "bond_dissociation_enthalpy_ev": 4.219}
{"bond": "C-H", "radicals_formed": "CC(C)C1[CH]CN(N)C1 + hydrogen atom, [H]", "bond_dissociation_enthalpy_ev": 4.244}
{"bond": "C-H", "radicals_formed": "[CH2]C(C)C1CCN(N)C1 + hydrogen atom, [H]", "bond_dissociation_enthalpy_ev": 4.426}